# Computed conformers (gas phase, atoms numbered as in the SMILES, hydrogens last, ±0.004 eV)

## O=C(/C=C/[C@@H](O)[C@H]1CO1)[C@@H]1CO1

conformer	shape	ΔE (eV)
1	O1-C2-C3-C4 5°; C3-C4-C5-O6 -4°; C4-C5-O6-H16 176°; C4-C5-C7-C8 99°; O1-C2-C10-C11 -134°	0.000
2	O1-C2-C3-C4 4°; C3-C4-C5-O6 125°; C4-C5-O6-H16 78°; C4-C5-C7-C8 -153°; O1-C2-C10-C11 -130°; hydrogen bond O6-H···O9 2.21 Å	0.041
3	O1-C2-C3-C4 176°; C3-C4-C5-O6 -1°; C4-C5-O6-H16 80°; C4-C5-C7-C8 -157°; O1-C2-C10-C11 -49°; hydrogen bond O6-H···O9 2.18 Å	0.120
4	O1-C2-C3-C4 175°; C3-C4-C5-O6 -4°; C4-C5-O6-H16 176°; C4-C5-C7-C8 100°; O1-C2-C10-C11 -45°	0.128
5	O1-C2-C3-C4 171°; C3-C4-C5-O6 -118°; C4-C5-O6-H16 72°; C4-C5-C7-C8 -149°; O1-C2-C10-C11 -31°	0.147

## O=C(/C=C/[C@@H](O)[C@H]1CO1)[C@H]1CO1

conformer	shape	ΔE (eV)
1	O1-C2-C3-C4 -7°; C3-C4-C5-O6 -1°; C4-C5-O6-H16 80°; C4-C5-C7-C8 -157°; O1-C2-C10-C11 131°; hydrogen bond O6-H···O9 2.19 Å	0.000
2	O1-C2-C3-C4 -3°; C3-C4-C5-O6 -2°; C4-C5-O6-H16 178°; C4-C5-C7-C8 100°; O1-C2-C10-C11 135°	0.011
3	O1-C2-C3-C4 -176°; C3-C4-C5-O6 -2°; C4-C5-O6-H16 177°; C4-C5-C7-C8 99°; O1-C2-C10-C11 47°	0.143
4	O1-C2-C3-C4 -172°; C3-C4-C5-O6 122°; C4-C5-O6-H16 81°; C4-C5-C7-C8 -154°; O1-C2-C10-C11 33°; hydrogen bond O6-H···O9 2.17 Å	0.146
5	O1-C2-C3-C4 -172°; C3-C4-C5-O6 134°; C4-C5-O6-H16 172°; C4-C5-C7-C8 107°; O1-C2-C10-C11 31°	0.163

## O=C(/C=C\[C@@H](O)[C@@H]1CO1)[C@H]1CO1

conformer	shape	ΔE (eV)
1	O1-C2-C3-C4 10°; C3-C4-C5-O6 159°; C4-C5-O6-H16 163°; C4-C5-C7-C8 -84°; O1-C2-C10-C11 129°; hydrogen bond O6-H···O9 2.17 Å	0.000
2	O1-C2-C3-C4 13°; C3-C4-C5-O6 157°; C4-C5-O6-H16 164°; C4-C5-C7-C8 -85°; O1-C2-C10-C11 130°; hydrogen bond O6-H···O9 2.18 Å	0.000
3	O1-C2-C3-C4 -19°; C3-C4-C5-O6 70°; C4-C5-O6-H16 -70°; C4-C5-C7-C8 136°; O1-C2-C10-C11 132°; hydrogen bond O6-H···O1 1.95 Å	0.045
4	O1-C2-C3-C4 15°; C3-C4-C5-O6 157°; C4-C5-O6-H16 162°; C4-C5-C7-C8 -84°; O1-C2-C10-C11 -37°; hydrogen bond O6-H···O9 2.16 Å	0.078
5	O1-C2-C3-C4 128°; C3-C4-C5-O6 115°; C4-C5-O6-H16 -69°; C4-C5-C7-C8 145°; O1-C2-C10-C11 121°; hydrogen bond O6-H···O12 2.09 Å	0.187

## OCc1ccco1

conformer	shape	ΔE (eV)
1	H8-O1-C2-C3 58°; O1-C2-C3-C4 113°	0.000
2	H8-O1-C2-C3 179°; O1-C2-C3-C4 0°	0.072

## O=C(C[SiH3])Cc1ccc([N+](=O)[O-])cc1

conformer	shape	ΔE (eV)
1	O1-C2-C3-Si4 77°; O1-C2-C5-C6 -116°; C2-C5-C6-C7 74°; C8-C9-N10-O11 180°	0.000
2	O1-C2-C3-Si4 89°; O1-C2-C5-C6 102°; C2-C5-C6-C7 114°; C8-C9-N10-O11 0°	0.008
3	O1-C2-C3-Si4 96°; O1-C2-C5-C6 116°; C2-C5-C6-C7 113°; C8-C9-N10-O11 0°	0.016
4	O1-C2-C3-Si4 87°; O1-C2-C5-C6 -11°; C2-C5-C6-C7 85°; C8-C9-N10-O11 -179°	0.028

## [C-]#[N+]CC1CCC1

conformer	shape	ΔE (eV)
1	N2-C3-C4-C5 -53°	0.000
2	N2-C3-C4-C5 172°	0.023
3	N2-C3-C4-C5 -168°	0.041
4	N2-C3-C4-C5 -51°	0.050